## Computed geometry (isolated molecules, Å, at the energy minimum)

### CC(=O)c1ccc(/C=C/c2ncsn2)cn1, C11H9N3OS

Rotational constants (GHz): 2.454, 0.144, 0.136

25
CC(=O)c1ccc(/C=C/c2ncsn2)cn1
C 1.52 4.22 -2.22
C 2.01 3.48 -1.00
O 2.94 3.87 -0.33
C 1.29 2.22 -0.62
C 1.72 1.50 0.49
C 1.05 0.34 0.83
C -0.03 -0.08 0.04
C -0.81 -1.28 0.30
C -0.62 -2.16 1.30
C -1.45 -3.34 1.48
N -2.48 -3.61 0.62
C -3.05 -4.72 1.01
S -2.31 -5.38 2.40
N -1.21 -4.16 2.48
C -0.37 0.72 -1.05
N 0.27 1.84 -1.39
H 2.13 5.10 -2.36
H 0.47 4.49 -2.09
H 1.57 3.57 -3.09
H 2.56 1.87 1.06
H 1.36 -0.24 1.69
H -1.63 -1.48 -0.39
H 0.17 -2.03 2.03
H -3.90 -5.17 0.51
H -1.20 0.43 -1.68

### CC(=O)c1ccc(/C=C\c2ncsn2)cn1, C11H9N3OS

Rotational constants (GHz): 1.074, 0.230, 0.200

25
CC(=O)c1ccc(/C=C\c2ncsn2)cn1
C 1.03 -3.65 -1.60
C 0.85 -2.38 -2.39
O 1.21 -2.28 -3.54
C 0.20 -1.22 -1.70
C 0.00 -0.03 -2.40
C -0.60 1.03 -1.74
C -0.96 0.88 -0.40
C -1.62 1.98 0.31
C -1.39 2.44 1.55
C -0.34 2.06 2.48
N 0.76 1.33 2.10
C 1.54 1.19 3.14
S 0.92 1.95 4.53
N -0.42 2.48 3.74
C -0.73 -0.36 0.20
N -0.16 -1.39 -0.42
H 1.58 -3.45 -0.68
H 1.55 -4.38 -2.21
H 0.05 -4.03 -1.30
H 0.31 0.03 -3.43
H -0.79 1.96 -2.25
H -2.41 2.47 -0.24
H -2.04 3.23 1.93
H 2.48 0.66 3.12
H -1.03 -0.53 1.22

### CC(=O)c1ccc(/C=N/O)c(/C(C=O)=C\C(F)F)c1Cl, C13H10ClF2NO3

Rotational constants (GHz): 0.385, 0.229, 0.192

30
CC(=O)c1ccc(/C=N/O)c(/C(C=O)=C\C(F)F)c1Cl
C -0.99 3.52 -2.43
C 0.33 2.94 -2.02
O 1.37 3.41 -2.45
C 0.42 1.84 -0.99
C 1.50 1.92 -0.11
C 1.67 0.99 0.90
C 0.76 -0.07 1.04
C 0.92 -1.04 2.13
N 1.97 -0.99 2.87
O 1.91 -1.98 3.85
C -0.31 -0.19 0.15
C -1.28 -1.30 0.25
C -2.62 -1.01 0.83
O -2.93 0.08 1.27
C -1.04 -2.56 -0.14
C 0.24 -3.02 -0.74
F -0.02 -3.71 -1.88
F 0.86 -3.89 0.11
C -0.47 0.78 -0.85
Cl -1.77 0.55 -1.98
H -1.75 3.41 -1.65
H -0.84 4.57 -2.67
H -1.35 3.01 -3.32
H 2.20 2.73 -0.23
H 2.49 1.07 1.59
H 0.17 -1.79 2.31
H 2.73 -1.85 4.33
H -3.32 -1.86 0.84
H -1.80 -3.33 -0.03
H 0.94 -2.22 -0.97

### CC(=O)c1ccc(/C=N\O)c(/C(C=O)=C/C(F)F)c1Cl, C13H10ClF2NO3

Rotational constants (GHz): 0.483, 0.212, 0.177

30
CC(=O)c1ccc(/C=N\O)c(/C(C=O)=C/C(F)F)c1Cl
C -2.73 0.91 3.29
C -2.80 1.53 1.91
O -3.71 2.26 1.60
C -1.69 1.32 0.92
C -1.37 2.41 0.12
C -0.35 2.35 -0.81
C 0.39 1.17 -0.97
C 1.50 1.19 -1.95
N 2.73 0.88 -1.75
O 2.96 0.45 -0.45
C 0.05 0.04 -0.23
C 0.75 -1.26 -0.45
C 1.56 -1.77 0.70
O 2.06 -2.86 0.75
C 0.65 -1.88 -1.63
C 1.33 -3.14 -2.03
F 0.45 -4.18 -1.95
F 1.69 -3.03 -3.34
C -0.97 0.13 0.72
Cl -1.40 -1.32 1.57
H -1.71 0.72 3.60
H -3.22 1.60 3.98
H -3.28 -0.03 3.29
H -1.95 3.32 0.25
H -0.10 3.22 -1.40
H 1.31 1.57 -2.94
H 3.90 0.28 -0.45
H 1.69 -1.04 1.52
H 0.03 -1.45 -2.41
H 2.21 -3.39 -1.44